Bond dissociation enthalpy by substituent (computed, isolated molecules, 298.15 K, machine-learned potential, ±0.02 eV)

substituent: molecule; product; bond dissociation enthalpy (eV)
- fluoro: O=C(OCF)OCF; O=[C]OCF + [O]CF; 4.192
- nitro: O=C(OCF)OC[N+](=O)[O-]; O=[C]OCF + [O]C[N+](=O)[O-]; 4.362
- acetamido: CC(=O)NCOC(=O)OCF; CC(=O)NC[O] + O=[C]OCF; 4.408
- methoxymethyl: COCCOC(=O)OCF; COCC[O] + O=[C]OCF; 4.440
- cyclobutyl: O=C(OCF)OCC1CCC1; O=[C]OCF + [O]CC1CCC1; 4.449
- H: COC(=O)OCF; C[O] + O=[C]OCF; 4.464
- aminomethyl: NCCOC(=O)OCF; NCC[O] + O=[C]OCF; 4.465
- 2-hydroxyethyl: O=C(OCF)OCCCO; O=[C]OCF + [O]CCCO; 4.543

- acetamido: CC(=O)NCNC(=O)C(N)Cc1ccccc1; CC(=O)NCNC(=O)C([NH])Cc1ccccc1 + [H]; 4.325
- aminomethyl: NCCNC(=O)C(N)Cc1ccccc1; [NH]C(Cc1ccccc1)C(=O)NCCN + [H]; 4.334
- formyl: NC(Cc1ccccc1)C(=O)NCC=O; [NH]C(Cc1ccccc1)C(=O)NCC=O + [H]; 4.335
- acetoxy: CC(=O)OCNC(=O)C(N)Cc1ccccc1; CC(=O)OCNC(=O)C([NH])Cc1ccccc1 + [H]; 4.339
- hydroxymethyl: NC(Cc1ccccc1)C(=O)NCCO; [NH]C(Cc1ccccc1)C(=O)NCCO + [H]; 4.342
- mercapto: NC(Cc1ccccc1)C(=O)NCS; [NH]C(Cc1ccccc1)C(=O)NCS + [H]; 4.368
- acetyl: CC(=O)CNC(=O)C(N)Cc1ccccc1; CC(=O)CNC(=O)C([NH])Cc1ccccc1 + [H]; 4.370
- ethyl: CCCNC(=O)C(N)Cc1ccccc1; CCCNC(=O)C([NH])Cc1ccccc1 + [H]; 4.370
- bromo: NC(Cc1ccccc1)C(=O)NCBr; [NH]C(Cc1ccccc1)C(=O)NCBr + [H]; 4.373
- carboxy: NC(Cc1ccccc1)C(=O)NCC(=O)O; [NH]C(Cc1ccccc1)C(=O)NCC(=O)O + [H]; 4.375
- vinyl: C=CCNC(=O)C(N)Cc1ccccc1; C=CCNC(=O)C([NH])Cc1ccccc1 + [H]; 4.378
- methyl: CCNC(=O)C(N)Cc1ccccc1; CCNC(=O)C([NH])Cc1ccccc1 + [H]; 4.378
- 2-furyl: NC(Cc1ccccc1)C(=O)NCc1ccco1; [NH]C(Cc1ccccc1)C(=O)NCc1ccco1 + [H]; 4.378
- nitro: NC(Cc1ccccc1)C(=O)NC[N+](=O)[O-]; [NH]C(Cc1ccccc1)C(=O)NC[N+](=O)[O-] + [H]; 4.379
- methoxycarbonyl: COC(=O)CNC(=O)C(N)Cc1ccccc1; COC(=O)CNC(=O)C([NH])Cc1ccccc1 + [H]; 4.382
- H: CNC(=O)C(N)Cc1ccccc1; CNC(=O)C([NH])Cc1ccccc1 + [H]; 4.395
- cyano: N#CCNC(=O)C(N)Cc1ccccc1; N#CCNC(=O)C([NH])Cc1ccccc1 + [H]; 4.402
- carbamoyl: NC(=O)CNC(=O)C(N)Cc1ccccc1; [NH]C(Cc1ccccc1)C(=O)NCC(N)=O + [H]; 4.410
- methoxy: COCNC(=O)C(N)Cc1ccccc1; COCNC(=O)C([NH])Cc1ccccc1 + [H]; 4.411
- trifluoromethyl: NC(Cc1ccccc1)C(=O)NCC(F)(F)F; [NH]C(Cc1ccccc1)C(=O)NCC(F)(F)F + [H]; 4.415

- phenyl: C=CCC(=N)OCc1ccccc1; C=C[CH]C(=N)OCc1ccccc1 + [H]; 3.548
- fluoromethyl: C=CCC(=N)OCCF; C=C[CH]C(=N)OCCF + [H]; 3.590
- dimethylphosphino: C=CCC(=N)OCP(C)C; C=C[CH]C(=N)OCP(C)C + [H]; 3.648
- ethynyl: C#CCOC(=N)CC=C; C#CCOC(=N)[CH]C=C + [H]; 3.694
- cyano: C=CCC(=N)OCC#N; C=C[CH]C(=N)OCC#N + [H]; 3.696
- trimethylsilyl: C=CCC(=N)OC[Si](C)(C)C; C=C[CH]C(=N)OC[Si](C)(C)C + [H]; 3.707
- H: C=CCC(=N)OC; C=C[CH]C(=N)OC + [H]; 3.779